## Proton affinities (computed, gas phase, 298.15 K, ±2 kJ/mol)

### COc1cocc1C=O

{"ion_formed": "COc1cocc1C=[OH+]", "atom": "O", "proton_affinity_kj_per_mol": 870.3}

### COc1cocc1CN

{"ion_formed": "COc1cocc1C[NH3+]", "atom": "N", "proton_affinity_kj_per_mol": 941.8}

### COc1cocc1CO

{"ion_formed": "C[OH+]c1cocc1CO", "atom": "O", "proton_affinity_kj_per_mol": 826.6}
{"ion_formed": "COc1cocc1C[OH2+]", "atom": "O", "proton_affinity_kj_per_mol": 826.4}

### COc1cocc1F

{"ion_formed": "C[OH+]c1cocc1F", "atom": "O", "proton_affinity_kj_per_mol": 745.3}

### COc1cocc1O

{"ion_formed": "C[OH+]c1cocc1O", "atom": "O", "proton_affinity_kj_per_mol": 767.0}
{"ion_formed": "COc1cocc1[OH2+]", "atom": "O", "proton_affinity_kj_per_mol": 734.1}

### COc1cocc1OC

{"ion_formed": "COc1cocc1[OH+]C", "atom": "O", "proton_affinity_kj_per_mol": 783.7}

### COc1cocc1S(C)(=O)=O

{"ion_formed": "COc1cocc1S(C)(=O)=[OH+]", "atom": "O", "proton_affinity_kj_per_mol": 835.1}

### COc1cocc1SC

{"ion_formed": "COc1cocc1[SH+]C", "atom": "S", "proton_affinity_kj_per_mol": 848.6}
{"ion_formed": "C[OH+]c1cocc1SC", "atom": "O", "proton_affinity_kj_per_mol": 772.3}